**Conformers (calculated, isolated molecules, atoms numbered as in the SMILES, hydrogens last, ±0.4 kJ/mol)**

CC(=O)[C@H]1CNCS[C@H]1/N=N/[C@H]1CCNC[C@]1(N)Nc1ncno1

conformer: shape | energy above the lowest (kJ/mol)
- 1: C1-C2-C4-C5 -180°; S8-C9-N10-N11 -104°; N10-N11-C12-C13 141°; C16-C17-N18-H43 170°; C16-C17-N19-C20 -68°; C2 on C4 equatorial; N10 on C9 axial; N11 on C12 equatorial; N18 on C17 axial; N19 on C17 equatorial | 0.0
- 2: C1-C2-C4-C5 46°; S8-C9-N10-N11 -96°; N10-N11-C12-C13 120°; C16-C17-N18-H43 -177°; C16-C17-N19-C20 177°; C2 on C4 equatorial; N10 on C9 axial; N11 on C12 axial; N18 on C17 equatorial; N19 on C17 axial; hydrogen bond N18-H···N21 2.28 Å | 0.2
- 3: C1-C2-C4-C5 50°; S8-C9-N10-N11 -103°; N10-N11-C12-C13 0°; C16-C17-N18-H43 178°; C16-C17-N19-C20 74°; C2 on C4 equatorial; N10 on C9 axial; N11 on C12 equatorial; N18 on C17 axial; N19 on C17 equatorial; hydrogen bond N18-H···O3 2.17 Å | 0.8
- 4: C1-C2-C4-C5 -94°; S8-C9-N10-N11 -102°; N10-N11-C12-C13 128°; C16-C17-N18-H43 170°; C16-C17-N19-C20 -65°; C2 on C4 equatorial; N10 on C9 axial; N11 on C12 equatorial; N18 on C17 axial; N19 on C17 equatorial | 1.7
- 5: C1-C2-C4-C5 177°; S8-C9-N10-N11 -120°; N10-N11-C12-C13 117°; C16-C17-N18-H43 -51°; C16-C17-N19-C20 163°; C2 on C4 equatorial; N10 on C9 axial; N11 on C12 equatorial; N18 on C17 axial; N19 on C17 equatorial; hydrogen bond N18-H···N21 2.24 Å | 21.4

CC(=O)[C@H]1CNCS[C@H]1/N=N/[C@H]1CCNC[C@@]1(N)Nc1ncno1

- 1: C1-C2-C4-C5 35°; S8-C9-N10-N11 -5°; N10-N11-C12-C13 114°; C16-C17-N18-H43 66°; C16-C17-N19-C20 -68°; C2 on C4 axial; N10 on C9 equatorial; N11 on C12 axial; N18 on C17 axial; N19 on C17 equatorial; hydrogen bond N18-H···N21 2.21 Å; hydrogen bond N19-H···O3 1.93 Å | 0.0
- 2: C1-C2-C4-C5 44°; S8-C9-N10-N11 170°; N10-N11-C12-C13 12°; C16-C17-N18-H43 64°; C16-C17-N19-C20 -76°; C2 on C4 axial; N10 on C9 equatorial; N11 on C12 equatorial; N18 on C17 equatorial; N19 on C17 axial; hydrogen bond N19-H···O3 2.06 Å | 5.7
- 3: C1-C2-C4-C5 -34°; S8-C9-N10-N11 -147°; N10-N11-C12-C13 5°; C16-C17-N18-H43 65°; C16-C17-N19-C20 -72°; C2 on C4 axial; N10 on C9 equatorial; N11 on C12 equatorial; N18 on C17 equatorial; N19 on C17 axial; hydrogen bond N19-H···O3 1.97 Å | 7.0
- 4: C1-C2-C4-C5 -108°; S8-C9-N10-N11 -92°; N10-N11-C12-C13 130°; C16-C17-N18-H43 60°; C16-C17-N19-C20 -177°; C2 on C4 axial; N10 on C9 equatorial; N11 on C12 axial; N18 on C17 axial; N19 on C17 equatorial; hydrogen bond N18-H···N21 2.28 Å | 15.7
- 5: C1-C2-C4-C5 -80°; S8-C9-N10-N11 -128°; N10-N11-C12-C13 67°; C16-C17-N18-H43 -177°; C16-C17-N19-C20 -66°; C2 on C4 axial; N10 on C9 equatorial; N11 on C12 axial; N18 on C17 axial; N19 on C17 equatorial; hydrogen bond N18-H···N21 2.24 Å | 17.0

CC(=O)[C@H]1CNCc2cc(C[C@H]3CCCO3)ncc21

- 1: C1-C2-C4-C5 -107°; C9-C10-C11-C12 -83°; C10-C11-C12-C13 -54° | 0.0
- 2: C1-C2-C4-C5 -81°; C9-C10-C11-C12 -83°; C10-C11-C12-C13 -53° | 6.4
- 3: C1-C2-C4-C5 -109°; C9-C10-C11-C12 -110°; C10-C11-C12-C13 65° | 6.7
- 4: C1-C2-C4-C5 -59°; C9-C10-C11-C12 -83°; C10-C11-C12-C13 -53° | 6.7

CC(=O)[C@H]1CNCc2occc21

- 1: C1-C2-C4-C5 -99° | 0.0
- 2: C1-C2-C4-C5 -84° | 1.6
- 3: C1-C2-C4-C5 78° | 5.5
- 4: C1-C2-C4-C5 -84° | 5.8
- 5: C1-C2-C4-C5 149° | 6.0

CC(=O)[C@H]1CO[C@H](C(=O)Nc2ccns2)N[C@@]1(Cl)C(C)(C)C

- 1: C1-C2-C4-C5 -56°; O6-C7-C8-O9 -173°; C7-C8-N10-C11 177°; C8-N10-C11-C12 179°; N16-C17-C19-C20 -63°; C2 on C4 axial; C8 on C7 axial; Cl18 on C17 axial; C19 on C17 equatorial | 0.0
- 2: C1-C2-C4-C5 108°; O6-C7-C8-O9 -171°; C7-C8-N10-C11 177°; C8-N10-C11-C12 -180°; N16-C17-C19-C20 63°; C2 on C4 axial; C8 on C7 axial; Cl18 on C17 axial; C19 on C17 equatorial | 11.2
- 3: C1-C2-C4-C5 97°; O6-C7-C8-O9 12°; C7-C8-N10-C11 178°; C8-N10-C11-C12 -174°; N16-C17-C19-C20 180°; C2 on C4 axial; C8 on C7 axial; Cl18 on C17 axial; C19 on C17 equatorial; hydrogen bond N16-H···O3 2.30 Å | 12.8
- 4: C1-C2-C4-C5 -51°; O6-C7-C8-O9 14°; C7-C8-N10-C11 178°; C8-N10-C11-C12 -174°; N16-C17-C19-C20 -61°; C2 on C4 axial; C8 on C7 axial; Cl18 on C17 axial; C19 on C17 equatorial | 18.3
- 5: C1-C2-C4-C5 102°; O6-C7-C8-O9 -175°; C7-C8-N10-C11 178°; C8-N10-C11-C12 179°; N16-C17-C19-C20 60°; C2 on C4 axial; C8 on C7 axial; Cl18 on C17 axial; C19 on C17 equatorial; hydrogen bond N16-H···O3 2.28 Å | 22.8

CC(=O)[C@H]1CO[C@@H](C(=O)Nc2ccns2)N[C@]1(Cl)C(C)(C)C

- 1: C1-C2-C4-C5 -55°; O6-C7-C8-O9 172°; C7-C8-N10-C11 -178°; C8-N10-C11-C12 -179°; N16-C17-C19-C20 49°; C2 on C4 equatorial; C8 on C7 axial; Cl18 on C17 axial; C19 on C17 equatorial | 0.0
- 2: C1-C2-C4-C5 -54°; O6-C7-C8-O9 155°; C7-C8-N10-C11 -180°; C8-N10-C11-C12 -178°; N16-C17-C19-C20 170° | 9.4
- 3: C1-C2-C4-C5 -56°; O6-C7-C8-O9 -12°; C7-C8-N10-C11 -178°; C8-N10-C11-C12 174°; N16-C17-C19-C20 46°; C2 on C4 equatorial; C8 on C7 axial; Cl18 on C17 axial; C19 on C17 equatorial | 10.5
- 4: C1-C2-C4-C5 -58°; O6-C7-C8-O9 -12°; C7-C8-N10-C11 -177°; C8-N10-C11-C12 -11°; N16-C17-C19-C20 -73°; C2 on C4 equatorial; C8 on C7 axial; Cl18 on C17 axial; C19 on C17 equatorial | 18.8
- 5: C1-C2-C4-C5 -54°; O6-C7-C8-O9 172°; C7-C8-N10-C11 -178°; C8-N10-C11-C12 179°; N16-C17-C19-C20 58° | 21.6